# Geometry (calculated, isolated molecules, Å, at the energy minimum)

## C[C@H]1[C@@H](Oc2nnsn2)[C@@H]1C(N)=O, C6H8N4O2S

Rotational constants (GHz): 1.162, 0.459, 0.357

21
C6H8N4O2S
N -0.7472 -2.9153 -0.2398
C 1.9913 0.9789 -0.5092
H -0.9942 -3.6772 -0.8456
N 4.1746 1.1195 -0.5490
N 3.1025 1.6737 -0.0962
O 0.8151 1.4462 -0.1112
H -2.4193 0.6403 -0.1882
H 0.0373 -3.0278 0.3727
C -0.6350 -0.5517 0.2141
H -0.4313 0.6811 -1.6212
H -2.1705 1.0122 2.3443
S 3.7716 -0.2130 -1.4506
C -0.3004 0.7031 -0.5486
C -1.4787 1.4680 1.6380
H -1.7900 2.4983 1.4726
C -1.1752 -1.6740 -0.5967
H -0.4880 1.4875 2.0865
N 2.1648 -0.0873 -1.2567
O -1.9618 -1.4874 -1.5073
C -1.4788 0.7048 0.3426
H 0.0133 -0.7799 1.0496

## Cc1cccc(/C=C/C[N+](=O)[O-])c1, C10H11NO2

Rotational constants (GHz): 1.811, 0.322, 0.285

24
C10H11NO2
C 1.3989 -0.3407 0.2500
H -2.6244 -0.2198 -3.2598
H -4.1515 0.3605 -1.2299
H 0.6892 0.9509 1.7709
O 1.5065 0.1910 4.2808
H 2.2388 -0.9554 -0.0584
O 2.8661 -1.4586 3.9052
C 1.4863 0.3133 1.4132
H 3.0891 1.1936 2.5414
C -0.6063 -0.8312 -2.8768
C 0.4339 -0.8630 -1.9543
N 2.3267 -0.4076 3.6031
C -0.9554 0.2905 -0.3670
C -3.3101 0.9799 -0.9227
H 1.3756 -1.3285 -2.2142
H -3.4113 1.9433 -1.4235
H -0.4734 -1.2740 -3.8538
H -3.3848 1.1501 0.1492
C -2.0027 0.3301 -1.2781
C -1.8145 -0.2380 -2.5421
C 2.6918 0.2137 2.2829
H 3.4645 -0.4153 1.8555
H -1.1070 0.7117 0.6184
C 0.2741 -0.2964 -0.6901

## Cc1cccc(/C=C\C[N+](=O)[O-])c1, C10H11NO2

Rotational constants (GHz): 1.436, 0.486, 0.377

24
C10H11NO2
C -1.5482 1.1268 -0.0937
H -0.8116 2.6703 1.2067
H -3.6376 0.9366 -0.5440
H 1.3586 -1.7749 -2.0314
H -1.8014 3.2574 -0.1259
C 2.1458 -1.4635 -0.1455
C -1.6886 2.4522 0.6007
O 4.1671 -0.1200 1.5814
O 2.4772 1.2387 1.6315
H -1.1508 -2.2274 -2.0046
C -0.1393 -0.6874 -0.8990
H -3.3822 -1.1959 -1.7593
H 2.4129 -1.8178 1.9451
N 2.9742 0.1276 1.5274
C -0.2967 0.5298 -0.2290
H 3.0661 -1.9573 -0.4269
C -2.5155 -0.7144 -1.3290
C 1.1755 -1.3309 -1.0591
H 1.0581 -0.7089 1.5620
C -1.2619 -1.2948 -1.4674
H -2.5660 2.4665 1.2455
C -2.6584 0.4864 -0.6434
C 2.0524 -1.0352 1.2827
H 0.5703 1.0362 0.1752

## Cc1nc(Cl)nc(Br)c1O[C@]12C[C@H](NN)[C@H]1CO2, C10H12BrClN4O2

Rotational constants (GHz): 0.480, 0.217, 0.174

30
C10H12BrClN4O2
H 0.6186 -2.9618 0.3947
C -0.3624 0.6724 3.4086
H 0.4450 -0.0510 3.4903
N 0.9779 -1.7935 -2.6681
H -0.7153 -2.6697 -1.7175
H -0.3178 0.2759 -1.7738
H -2.3125 0.2885 -0.1781
C -0.4843 -0.5543 -1.0998
Cl -0.8016 5.3856 1.7755
N 0.2312 -1.5554 -3.8607
H -2.4553 -1.4515 -0.5675
C -0.0788 1.6585 2.3255
O -1.0364 -0.9684 0.9219
H -0.4957 1.2066 4.3444
H -1.2695 0.1190 3.1734
N 0.5122 3.5831 0.4610
H 0.8323 -1.0694 -4.5099
C 0.2221 -0.7936 0.2660
H -0.0648 -2.4241 -4.2927
O 1.0883 0.0384 0.9700
C 0.8478 -2.0927 -0.2151
C 0.9298 2.3412 0.2865
C -0.2060 3.7835 1.5562
H 1.5327 -2.6401 -2.7440
C 0.0706 -1.9239 -1.5493
C -1.7705 -0.6495 -0.2952
Br 2.0208 2.0103 -1.2080
C 0.6256 1.3097 1.1696
H 1.9205 -1.9901 -0.3702
N -0.5045 2.9161 2.5064

## CS(=O)(=O)/N=C\C=C/C(=O)O, C5H7NO4S

Rotational constants (GHz): 3.067, 0.406, 0.386

18
C5H7NO4S
O -2.3434 -0.0549 1.1755
H 2.4097 -0.1429 2.0454
C 0.1972 0.3803 -0.5527
H 0.8132 0.9788 -1.2114
N -0.9922 0.1268 -0.9625
H 0.1936 -0.6566 1.3720
H 4.8024 1.6308 0.4744
H -3.1524 -1.2721 -2.0025
C 3.0409 1.0314 0.3325
S -2.0241 -0.7882 -0.0110
C 2.0540 0.2307 1.0963
H -4.1892 -1.3752 -0.5476
O 4.1999 1.1034 1.0140
C -3.4268 -0.7989 -1.0654
O 2.8835 1.5600 -0.7392
H -3.7520 0.2247 -1.2201
O -1.5150 -2.1213 0.0933
C 0.8008 -0.0568 0.7090